**Enthalpies of isomers of C9H8N4OS, calculated (isolated molecules, 298.15 K, ±0.011 eV)**

isomer: ΔH relative to the lowest isomer listed (eV)
O/N=C\c1ccccc1Nc1nncs1: 0.231
O/N=C/c1ccccc1Nc1nncs1: 0.000